**Computed bond strengths (gas phase, 298.15 K, some bonds left out, machine-learned potential, ±2 kJ/mol)**

**CC(C)CC[N+](C)(C)[O-]**

bond  radicals formed                   bond dissociation enthalpy (kJ/mol)
C-C   [CH3] + C[CH]CC[N+](C)(C)[O-]     368
C-C   C[CH]C + [CH2]C[N+](C)(C)[O-]     365
C-C   [CH2]C(C)C + [CH2][N+](C)(C)[O-]  378
C-H   [CH2]C(C)CC[N+](C)(C)[O-] + [H]   426
C-H   C[C](C)CC[N+](C)(C)[O-] + [H]     406
C-H   CC(C)[CH]C[N+](C)(C)[O-] + [H]    411
C-H   CC(C)C[CH][N+](C)(C)[O-] + [H]    417
C-H   [CH2][N+](C)([O-])CCC(C)C + [H]   425

**CS(=O)COC(=O)Cc1ccc(N)cc1**

bond  radicals formed                      bond dissociation enthalpy (kJ/mol)
C-S   [CH3] + Nc1ccc(CC(=O)OC[S]=O)cc1     236
C-S   C[S]=O + [CH2]OC(=O)Cc1ccc(N)cc1     218
C-O   [CH2]S(C)=O + Nc1ccc(CC([O])=O)cc1   363
C-C   CS(=O)CO[C]=O + [CH2]c1ccc(N)cc1     346
C-C   [CH2]C(=O)OCS(C)=O + Nc1cc[c]cc1     425
C-N   CS(=O)COC(=O)Cc1cc[c]cc1 + [NH2]     438
C-H   [CH2]S(=O)COC(=O)Cc1ccc(N)cc1 + [H]  423
C-H   CS(=O)[CH]OC(=O)Cc1ccc(N)cc1 + [H]   416
C-H   CS(=O)COC(=O)[CH]c1ccc(N)cc1 + [H]   347
C-H   CS(=O)COC(=O)Cc1[c]cc(N)cc1 + [H]    472
C-H   CS(=O)COC(=O)Cc1c[c]c(N)cc1 + [H]    474
N-H   CS(=O)COC(=O)Cc1ccc([NH])cc1 + [H]   383

**C=C(C)CC(=NCc1ccc(N)cc1)OC**

bond  radicals formed                       bond dissociation enthalpy (kJ/mol)
C-C   C=[C]CC(=NCc1ccc(N)cc1)OC + [CH3]     421
C-C   C=[C]C + [CH2]C(=NCc1ccc(N)cc1)OC     387
C-C   [CH2]C(=C)C + CO[C]=NCc1ccc(N)cc1     342
C-N   C=C(C)CC(=[N])OC + [CH2]c1ccc(N)cc1   281
C-C   [CH2]N=C(CC(=C)C)OC + Nc1cc[c]cc1     388
C-N   C=C(C)CC(=NCc1cc[c]cc1)OC + [NH2]     434
C-O   C=C(C)C[C]=NCc1ccc(N)cc1 + C[O]       403
C-O   C=C(C)CC([O])=NCc1ccc(N)cc1 + [CH3]   296
C-H   [CH]=C(C)CC(=NCc1ccc(N)cc1)OC + [H]   469
C-H   [CH2]C(=C)CC(=NCc1ccc(N)cc1)OC + [H]  373
C-H   C=C(C)[CH]C(=NCc1ccc(N)cc1)OC + [H]   356
C-H   C=C(C)CC(=N[CH]c1ccc(N)cc1)OC + [H]   324
C-H   C=C(C)CC(=NCc1[c]cc(N)cc1)OC + [H]    470
C-H   C=C(C)CC(=NCc1c[c]c(N)cc1)OC + [H]    472
N-H   C=C(C)CC(=NCc1ccc([NH])cc1)OC + [H]   375
C-H   [CH2]OC(CC(=C)C)=NCc1ccc(N)cc1 + [H]  414

**CC=CCC(=O)N=[N+]=[N-]**

bond  radicals formed                  bond dissociation enthalpy (kJ/mol)
C-C   [CH3] + [CH]=CCC(=O)N=[N+]=[N-]  427
C-C   [CH]=CC + [CH2]C(=O)N=[N+]=[N-]  402
C-C   [CH2]C=CC + [N-]=[N+]=N[C]=O     314
C-N   CC=CC[C]=O + [N]=[N+]=[N-]       327
C-H   [CH2]C=CCC(=O)N=[N+]=[N-] + [H]  367
C-H   C[C]=CCC(=O)N=[N+]=[N-] + [H]    456
C-H   CC=[C]CC(=O)N=[N+]=[N-] + [H]    461
C-H   CC=C[CH]C(=O)N=[N+]=[N-] + [H]   333

**COC(Cc1ccc(F)cc1)OC**

bond  radicals formed                bond dissociation enthalpy (kJ/mol)
C-O   [CH3] + COC([O])Cc1ccc(F)cc1   347
C-O   C[O] + CO[CH]Cc1ccc(F)cc1      372
C-C   CO[CH]OC + [CH2]c1ccc(F)cc1    322
C-C   [CH2]C(OC)OC + Fc1cc[c]cc1     438
C-F   COC(Cc1cc[c]cc1)OC + [F]       530
C-H   [CH2]OC(Cc1ccc(F)cc1)OC + [H]  402
C-H   CO[C](Cc1ccc(F)cc1)OC + [H]    403
C-H   COC([CH]c1ccc(F)cc1)OC + [H]   383
C-H   COC(Cc1[c]cc(F)cc1)OC + [H]    472
C-H   COC(Cc1c[c]c(F)cc1)OC + [H]    481

**COC(=O)COC(=O)NCS**

bond  radicals formed              bond dissociation enthalpy (kJ/mol)
C-O   [CH3] + [O]C(=O)COC(=O)NCS   376
C-O   C[O] + O=[C]COC(=O)NCS       421
C-C   CO[C]=O + [CH2]OC(=O)NCS     381
C-O   [CH2]C(=O)OC + [O]C(=O)NCS   354
C-O   COC(=O)C[O] + O=[C]NCS       429
C-N   COC(=O)CO[C]=O + [NH]CS      433
C-N   COC(=O)COC([NH])=O + [CH2]S  381
C-S   [CH2]NC(=O)OCC(=O)OC + [SH]  291
C-H   [CH2]OC(=O)COC(=O)NCS + [H]  418
C-H   COC(=O)[CH]OC(=O)NCS + [H]   396
N-H   COC(=O)COC(=O)[N]CS + [H]    449
C-H   COC(=O)COC(=O)N[CH]S + [H]   388
S-H   COC(=O)COC(=O)NC[S] + [H]    371

**Nc1ccco1**

bond  radicals formed    bond dissociation enthalpy (kJ/mol)
C-N   [NH2] + [c]1ccco1  464
N-H   [NH]c1ccco1 + [H]  329
C-H   Nc1[c]cco1 + [H]   505
C-H   Nc1c[c]co1 + [H]   500
C-H   Nc1cc[c]o1 + [H]   504